Isomers, computed (isolated molecules, 298.15 K):

C4H5NO2 (±1.4 kJ/mol):

isomer	enthalpy above the lowest of these (kJ/mol)
[C-]#[N+]CC(=O)OC	0.0
NC(=O)C=C=CO	3.6
C#C[C@H](N)C(=O)O	19.3
O=C(O)C[C@H]1C=N1	25.6
O=CC1=NOCC1	78.8

C12H17NO2S3 (±3 kJ/mol):

isomer	enthalpy above the lowest of these (kJ/mol)
CS[C@H]1CCS[C@]1(NC(C)=O)OCc1ccsc1	0.0
C#C[C@H]1SC[C@@]2(NC)CS[C@H](C(=O)OC)C[C@H]2S1	173.6